# Conformers, computed (gas phase, atoms numbered as in the SMILES, hydrogens last, machine-learned potential, ±0.004 eV)

## COC(=O)[C@H]1[C@H]2NCSC[C@H]2C[C@H]1C(=O)Cc1cccnc1O

{"conformer": "1", "shape": "C1-O2-C3-O4 -9°; O2-C3-C5-C6 177°; C12-C13-C14-O15 143°; C13-C14-C16-C17 100°; C14-C16-C17-C18 48°; C5 on C6 equatorial; C12 on C11 axial; hydrogen bond N7-H···O4 2.22 Å", "delta_e_ev": 0.000}
{"conformer": "2", "shape": "C1-O2-C3-O4 -2°; O2-C3-C5-C6 -166°; C12-C13-C14-O15 -92°; C13-C14-C16-C17 -89°; C14-C16-C17-C18 -34°; C5 on C6 equatorial; C12 on C11 axial; hydrogen bond N7-H···O4 2.25 Å", "delta_e_ev": 0.116}
{"conformer": "3", "shape": "C1-O2-C3-O4 -7°; O2-C3-C5-C6 155°; C12-C13-C14-O15 36°; C13-C14-C16-C17 -56°; C14-C16-C17-C18 94°; hydrogen bond N7-H···O4 2.13 Å", "delta_e_ev": 0.127}
{"conformer": "4", "shape": "C1-O2-C3-O4 -5°; O2-C3-C5-C6 159°; C12-C13-C14-O15 16°; C13-C14-C16-C17 124°; C14-C16-C17-C18 106°; hydrogen bond N7-H···O4 2.13 Å", "delta_e_ev": 0.131}
{"conformer": "5", "shape": "C1-O2-C3-O4 6°; O2-C3-C5-C6 3°; C12-C13-C14-O15 118°; C13-C14-C16-C17 168°; C14-C16-C17-C18 -57°; C5 on C6 equatorial; C12 on C11 axial", "delta_e_ev": 0.182}

## COC(=O)[C@H]1[C@H]2NCSC[C@H]2C[C@@H]1C(=O)Cc1cccnc1O

{"conformer": "1", "shape": "C1-O2-C3-O4 3°; O2-C3-C5-C6 67°; C12-C13-C14-O15 -90°; C13-C14-C16-C17 -38°; C14-C16-C17-C18 103°; C5 on C6 equatorial; C12 on C11 axial", "delta_e_ev": 0.000}
{"conformer": "2", "shape": "C1-O2-C3-O4 3°; O2-C3-C5-C6 71°; C12-C13-C14-O15 -99°; C13-C14-C16-C17 79°; C14-C16-C17-C18 80°; C5 on C6 equatorial; C12 on C11 axial", "delta_e_ev": 0.012}
{"conformer": "3", "shape": "C1-O2-C3-O4 3°; O2-C3-C5-C6 72°; C12-C13-C14-O15 -84°; C13-C14-C16-C17 -179°; C14-C16-C17-C18 105°; C5 on C6 equatorial; C12 on C11 axial", "delta_e_ev": 0.053}
{"conformer": "4", "shape": "C1-O2-C3-O4 -2°; O2-C3-C5-C6 39°; C12-C13-C14-O15 -91°; C13-C14-C16-C17 -164°; C14-C16-C17-C18 -104°; C5 on C6 equatorial; C12 on C11 axial", "delta_e_ev": 0.065}
{"conformer": "5", "shape": "C1-O2-C3-O4 -1°; O2-C3-C5-C6 -103°; C12-C13-C14-O15 -117°; C13-C14-C16-C17 24°; C14-C16-C17-C18 -112°; C5 on C6 equatorial; C12 on C11 axial", "delta_e_ev": 0.117}

## COC(=O)[C@H]1[C@H]2NCSC[C@@H]2C[C@H]1C(=O)Cc1cccnc1O

{"conformer": "1", "shape": "C1-O2-C3-O4 -6°; O2-C3-C5-C6 171°; C12-C13-C14-O15 26°; C13-C14-C16-C17 -147°; C14-C16-C17-C18 -56°; C5 on C6 equatorial; C12 on C11 equatorial; hydrogen bond N7-H···O4 2.25 Å", "delta_e_ev": 0.000}
{"conformer": "2", "shape": "C1-O2-C3-O4 5°; O2-C3-C5-C6 -54°; C12-C13-C14-O15 -172°; C13-C14-C16-C17 137°; C14-C16-C17-C18 65°; C5 on C6 equatorial; C12 on C11 equatorial", "delta_e_ev": 0.139}
{"conformer": "3", "shape": "C1-O2-C3-O4 1°; O2-C3-C5-C6 98°; C12-C13-C14-O15 144°; C13-C14-C16-C17 -167°; C14-C16-C17-C18 97°; C5 on C6 equatorial; C12 on C11 equatorial", "delta_e_ev": 0.197}
{"conformer": "4", "shape": "C1-O2-C3-O4 0°; O2-C3-C5-C6 107°; C12-C13-C14-O15 139°; C13-C14-C16-C17 -150°; C14-C16-C17-C18 -109°", "delta_e_ev": 0.214}
{"conformer": "5", "shape": "C1-O2-C3-O4 2°; O2-C3-C5-C6 114°; C12-C13-C14-O15 -8°; C13-C14-C16-C17 -179°; C14-C16-C17-C18 -103°", "delta_e_ev": 0.251}

## CC(C)[C@H]1CC[C@H](NO)[C@]1(C(=O)O)[C@H](Nc1cscc1O)C(=O)O

{"conformer": "1", "shape": "C1-C2-C4-C5 178°; C6-C7-N8-O9 -33°; C7-N8-O9-H39 -107°; C7-C10-C11-O12 12°; C10-C11-O13-H40 175°; hydrogen bond O9-H···O23 1.92 Å", "delta_e_ev": 0.000}
{"conformer": "2", "shape": "C1-C2-C4-C5 -35°; C6-C7-N8-O9 -44°; C7-N8-O9-H39 -123°; C7-C10-C11-O12 23°; C10-C11-O13-H40 -179°; hydrogen bond O9-H···O23 1.91 Å", "delta_e_ev": 0.041}
{"conformer": "3", "shape": "C1-C2-C4-C5 -58°; C6-C7-N8-O9 161°; C7-N8-O9-H39 113°; C7-C10-C11-O12 175°; C10-C11-O13-H40 -22°; hydrogen bond O9-H···O23 1.95 Å; hydrogen bond O13-H···O9 1.82 Å; hydrogen bond N15-H···O12 2.11 Å", "delta_e_ev": 0.043}
{"conformer": "4", "shape": "C1-C2-C4-C5 -39°; C6-C7-N8-O9 65°; C7-N8-O9-H39 123°; C7-C10-C11-O12 -163°; C10-C11-O13-H40 178°", "delta_e_ev": 0.224}
{"conformer": "5", "shape": "C1-C2-C4-C5 155°; C6-C7-N8-O9 -62°; C7-N8-O9-H39 125°; C7-C10-C11-O12 13°; C10-C11-O13-H40 175°; hydrogen bond N8-H···O23 2.27 Å", "delta_e_ev": 0.246}

## CC(C)[C@H]1CC[C@H](NO)[C@]1(C(=O)O)[C@@H](Nc1cscc1O)C(=O)O

{"conformer": "1", "shape": "C1-C2-C4-C5 83°; C6-C7-N8-O9 55°; C7-N8-O9-H39 -126°; C7-C10-C11-O12 -162°; C10-C11-O13-H40 179°", "delta_e_ev": 0.000}
{"conformer": "2", "shape": "C1-C2-C4-C5 179°; C6-C7-N8-O9 63°; C7-N8-O9-H39 125°; C7-C10-C11-O12 -157°; C10-C11-O13-H40 177°", "delta_e_ev": 0.104}
{"conformer": "3", "shape": "C1-C2-C4-C5 -32°; C6-C7-N8-O9 62°; C7-N8-O9-H39 -124°; C7-C10-C11-O12 18°; C10-C11-O13-H40 -179°", "delta_e_ev": 0.271}

## CC(C)[C@H]1CC[C@H](NO)[C@@]1(C(=O)O)[C@H](Nc1cscc1O)C(=O)O

{"conformer": "1", "shape": "C1-C2-C4-C5 -54°; C6-C7-N8-O9 56°; C7-N8-O9-H39 -124°; C7-C10-C11-O12 -148°; C10-C11-O13-H40 -7°; hydrogen bond N8-H···O23 2.23 Å", "delta_e_ev": 0.000}
{"conformer": "2", "shape": "C1-C2-C4-C5 48°; C6-C7-N8-O9 72°; C7-N8-O9-H39 115°; C7-C10-C11-O12 -18°; C10-C11-O13-H40 177°; hydrogen bond N15-H···O23 2.12 Å", "delta_e_ev": 0.064}
{"conformer": "3", "shape": "C1-C2-C4-C5 -43°; C6-C7-N8-O9 147°; C7-N8-O9-H39 81°; C7-C10-C11-O12 174°; C10-C11-O13-H40 21°; hydrogen bond O9-H···O23 1.82 Å", "delta_e_ev": 0.181}
{"conformer": "4", "shape": "C1-C2-C4-C5 72°; C6-C7-N8-O9 -71°; C7-N8-O9-H39 117°; C7-C10-C11-O12 -74°; C10-C11-O13-H40 -177°", "delta_e_ev": 0.195}
{"conformer": "5", "shape": "C1-C2-C4-C5 -46°; C6-C7-N8-O9 68°; C7-N8-O9-H39 -123°; C7-C10-C11-O12 -177°; C10-C11-O13-H40 16°", "delta_e_ev": 0.242}